Computed enthalpies of isomers (gas phase, 298.15 K, ±1 kJ/mol):

C14H14O

isomer,enthalpy above the lowest of these (kJ/mol)
C#CCCC(=O)/C=C\Cc1ccccc1,7.1
C#CCCC(=O)/C=C/Cc1ccccc1,0.0

C13H17NO

isomer,enthalpy above the lowest of these (kJ/mol)
COc1ccc(/C=N\CC2CCC2)cc1,25.6
COc1ccc(/C=N/CC2CCC2)cc1,0.0

C15H24N2O2

isomer,enthalpy above the lowest of these (kJ/mol)
C[C@H](CC#N)[C@H]1CCC[C@H]2C[C@H](CC(N)=O)O[C@@H]2C1,10.1
C[C@H](CC#N)[C@H]1CCC[C@H]2C[C@H](CC(N)=O)O[C@H]2C1,4.4
C[C@H](CC#N)[C@H]1CCC[C@H]2C[C@@H](CC(N)=O)O[C@@H]2C1,3.7
C[C@H](CC#N)[C@H]1CCC[C@H]2C[C@@H](CC(N)=O)O[C@H]2C1,0.0